Electron affinities of radicals, calculated (isolated molecules, 298.15 K, machine-learned potential, ±0.6 kcal/mol)

radical: anion, electron affinity (kcal/mol)
COC(=O)[CH]NC(=O)OCc1ccccc1: COC(=O)[CH-]NC(=O)OCc1ccccc1, 37.0
COC(=O)C[N]C(=O)OCc1ccccc1: COC(=O)C[N-]C(=O)OCc1ccccc1, 69.4